Effects of one substituent (computed, gas phase, 298.15 K, from a machine-learned potential, ±2 kJ/mol)

**Bond dissociation enthalpy**

substituent: molecule; product; bond dissociation enthalpy (kJ/mol)
- H: FCCCCl; FC[CH]CCl + [H]; 418
- methyl: CC(Cl)CCF; CC(Cl)[CH]CF + [H]; 418
- isopropyl: CC(C)C(Cl)CCF; CC(C)C(Cl)[CH]CF + [H]; 418
- difluoromethyl: FCCC(Cl)C(F)F; FC[CH]C(Cl)C(F)F + [H]; 421
- acetoxy: CC(=O)OC(Cl)CCF; CC(=O)OC(Cl)[CH]CF + [H]; 423
- chloro: FCCC(Cl)Cl; FC[CH]C(Cl)Cl + [H]; 423

- amino: CC(=O)OCNC(=O)NCN; CC(=O)OCN[C]=O + [NH]CN; 394
- hydroxymethyl: CC(=O)OCNC(=O)NCCO; CC(=O)OCN[C]=O + [NH]CCO; 397
- carbamoyl: CC(=O)OCNC(=O)NCC(N)=O; CC(=O)OCN[C]=O + [NH]CC(N)=O; 399
- H: CNC(=O)NCOC(C)=O; C[NH] + CC(=O)OCN[C]=O; 399
- aminomethyl: CC(=O)OCNC(=O)NCCN; CC(=O)OCN[C]=O + [NH]CCN; 399
- ethynyl: C#CCNC(=O)NCOC(C)=O; C#CC[NH] + CC(=O)OCN[C]=O; 400
- fluoro: CC(=O)OCNC(=O)NCF; CC(=O)OCN[C]=O + [NH]CF; 400
- isopropyl: CC(=O)OCNC(=O)NCC(C)C; CC(=O)OCN[C]=O + CC(C)C[NH]; 400
- ethyl: CCCNC(=O)NCOC(C)=O; CCC[NH] + CC(=O)OCN[C]=O; 400
- tert-butyl: CC(=O)OCNC(=O)NCC(C)(C)C; CC(=O)OCN[C]=O + CC(C)(C)C[NH]; 401
- vinyl: C=CCNC(=O)NCOC(C)=O; C=CC[NH] + CC(=O)OCN[C]=O; 401
- cyano: CC(=O)OCNC(=O)NCC#N; CC(=O)OCN[C]=O + N#CC[NH]; 401
- carboxy: CC(=O)OCNC(=O)NCC(=O)O; CC(=O)OCN[C]=O + [NH]CC(=O)O; 402
- methoxycarbonyl: COC(=O)CNC(=O)NCOC(C)=O; COC(=O)C[NH] + CC(=O)OCN[C]=O; 402
- mercapto: CC(=O)OCNC(=O)NCS; CC(=O)OCN[C]=O + [NH]CS; 403
- bromo: CC(=O)OCNC(=O)NCBr; CC(=O)OCN[C]=O + [NH]CBr; 403
- formyl: CC(=O)OCNC(=O)NCC=O; CC(=O)OCN[C]=O + [NH]CC=O; 405
- methoxy: COCNC(=O)NCOC(C)=O; COC[NH] + CC(=O)OCN[C]=O; 405
- phenyl: CC(=O)OCNC(=O)NCc1ccccc1; CC(=O)OCN[C]=O + [NH]Cc1ccccc1; 406
- benzyl: CC(=O)OCNC(=O)NCCc1ccccc1; CC(=O)OCN[C]=O + [NH]CCc1ccccc1; 407

**Proton affinity**

substituent: molecule; product; proton affinity (kJ/mol)
- cyano: N#CC1CC(=O)N(CO)C1; N#CC1CC(=[OH+])N(CO)C1; 862
- chloro: O=C1CC(Cl)CN1CO; OCN1CC(Cl)CC1=[OH+]; 883
- formyl: O=CC1CC(=O)N(CO)C1; O=CC1CC(=[OH+])N(CO)C1; 891
- methylsulfonyl: CS(=O)(=O)C1CC(=O)N(CO)C1; CS(=O)(=O)C1CC(=[OH+])N(CO)C1; 891
- carboxy: O=C(O)C1CC(=O)N(CO)C1; O=C(O)C1CC(=[OH+])N(CO)C1; 892
- acetoxy: CC(=O)OC1CC(=O)N(CO)C1; CC(=O)OC1CC(=[OH+])N(CO)C1; 894
- hydroxy: O=C1CC(O)CN1CO; OCN1CC(O)CC1=[OH+]; 898
- amino: NC1CC(=O)N(CO)C1; NC1CC(=[OH+])N(CO)C1; 899
- H: O=C1CCCN1CO; OCN1CCCC1=[OH+]; 900
- vinyl: C=CC1CC(=O)N(CO)C1; C=CC1CC(=[OH+])N(CO)C1; 900
- methoxycarbonyl: COC(=O)C1CC(=O)N(CO)C1; COC(=O)C1CC(=[OH+])N(CO)C1; 900
- methylthio: CSC1CC(=O)N(CO)C1; CSC1CC(=[OH+])N(CO)C1; 901
- methyl: CC1CC(=O)N(CO)C1; CC1CC(=[OH+])N(CO)C1; 903
- acetyl: CC(=O)C1CC(=O)N(CO)C1; CC(=O)C1CC(=[OH+])N(CO)C1; 904
- dimethylamino: CN(C)C1CC(=O)N(CO)C1; CN(C)C1CC(=[OH+])N(CO)C1; 904
- phenyl: O=C1CC(c2ccccc2)CN1CO; OCN1CC(c2ccccc2)CC1=[OH+]; 905
- cyclopropyl: O=C1CC(C2CC2)CN1CO; OCN1CC(C2CC2)CC1=[OH+]; 908
- acetamido: CC(=O)NC1CC(=O)N(CO)C1; CC(=O)NC1CC(=[OH+])N(CO)C1; 913
- hydroxymethyl: O=C1CC(CO)CN1CO; OCC1CC(=[OH+])N(CO)C1; 920
- benzyl: O=C1CC(Cc2ccccc2)CN1CO; OCN1CC(Cc2ccccc2)CC1=[OH+]; 922